## Reaction thermochemistry, computed (gas phase, 298.15 K, machine-learned potential, ±3 kJ/mol)

{"reaction": "N#CC1CCN(S)CC1 + ClCl (chlorine) = N#CC1(Cl)CCN(S)CC1 + Cl (hydrogen chloride)", "reaction_enthalpy_kj_per_mol": -112.1, "delta_g_kj_per_mol": -109.2}
{"reaction": "N#CC1CCN(S)CC1 + C (methane) = C#N (hydrogen cyanide) + CC1CCN(S)CC1", "reaction_enthalpy_kj_per_mol": 56.3, "delta_g_kj_per_mol": 53.6}
{"reaction": "N#CC1CCN(S)CC1 + O (water) = NC(=O)C1CCN(S)CC1", "reaction_enthalpy_kj_per_mol": -69.9, "delta_g_kj_per_mol": -25.3}
{"reaction": "N#CC1CCN(S)CC1 + ClCl (chlorine) = N#CC1CCN(S)CC1Cl + Cl (hydrogen chloride)", "reaction_enthalpy_kj_per_mol": -119.5, "delta_g_kj_per_mol": -117.1}
{"reaction": "N#CC1CCNCC1 + O (water) = NC(=O)C1CCNCC1", "reaction_enthalpy_kj_per_mol": -67.6, "delta_g_kj_per_mol": -23.5}
{"reaction": "N#CC1CCNCC1 + C (methane) = C#N (hydrogen cyanide) + CC1CCNCC1", "reaction_enthalpy_kj_per_mol": 39.7, "delta_g_kj_per_mol": 38.1}
{"reaction": "N#CC1CCNCC1 + ClCl (chlorine) = N#CC1CCNC(Cl)C1 + Cl (hydrogen chloride)", "reaction_enthalpy_kj_per_mol": -150.2, "delta_g_kj_per_mol": -148.4}
{"reaction": "N#CC1CCNCC1 + ClCl (chlorine) = N#CC1CCNCC1Cl + Cl (hydrogen chloride)", "reaction_enthalpy_kj_per_mol": -124.0, "delta_g_kj_per_mol": -121.5}
{"reaction": "N#CN1CCC(Br)CC1 + ClCl (chlorine) = N#CN1CCC(Br)CC1Cl + Cl (hydrogen chloride)", "reaction_enthalpy_kj_per_mol": -131.0, "delta_g_kj_per_mol": -128.9}
{"reaction": "N#CN1CCC(Br)CC1 = N#CN1CC=CCC1 + Br (hydrogen bromide)", "reaction_enthalpy_kj_per_mol": 76.1, "delta_g_kj_per_mol": 29.1}
{"reaction": "N#CN1CCC(Br)CC1 + O (water) = NC(=O)N1CCC(Br)CC1", "reaction_enthalpy_kj_per_mol": -125.4, "delta_g_kj_per_mol": -76.0}
{"reaction": "N#CN1CCC(Br)CC1 + N (ammonia) = N#CN1CCC(N)CC1 + Br (hydrogen bromide)", "reaction_enthalpy_kj_per_mol": 18.7, "delta_g_kj_per_mol": 21.5}
{"reaction": "N#CN1CCC(C(=O)O)CC1 + O (water) = NC(=O)N1CCC(C(=O)O)CC1", "reaction_enthalpy_kj_per_mol": -122.8, "delta_g_kj_per_mol": -72.6}
{"reaction": "N#CN1CCC(C(=O)O)CC1 + CN (methylamine) = CNC(=O)C1CCN(C#N)CC1 + O (water)", "reaction_enthalpy_kj_per_mol": -27.5, "delta_g_kj_per_mol": -25.1}
{"reaction": "N#CN1CCC(C(=O)O)CC1 + ClCl (chlorine) = N#CN1CCC(C(=O)O)C(Cl)C1 + Cl (hydrogen chloride)", "reaction_enthalpy_kj_per_mol": -121.3, "delta_g_kj_per_mol": -118.9}
{"reaction": "N#CN1CCC(C(=O)O)CC1 + C (methane) = CC1CCN(C#N)CC1 + O=CO (formic acid)", "reaction_enthalpy_kj_per_mol": 32.6, "delta_g_kj_per_mol": 25.1}
{"reaction": "N#CN1CCC(CN)CC1 + ClCl (chlorine) = N#CN1CCC(C(N)Cl)CC1 + Cl (hydrogen chloride)", "reaction_enthalpy_kj_per_mol": -148.6, "delta_g_kj_per_mol": -145.1}
{"reaction": "N#CN1CCC(CN)CC1 + ClCl (chlorine) = N#CN1CCC(Cl)(CN)CC1 + Cl (hydrogen chloride)", "reaction_enthalpy_kj_per_mol": -141.2, "delta_g_kj_per_mol": -136.1}
{"reaction": "N#CN1CCC(CN)CC1 + O (water) = NCC1CCN(C(N)=O)CC1", "reaction_enthalpy_kj_per_mol": -120.5, "delta_g_kj_per_mol": -71.1}
{"reaction": "N#CN1CCC(CN)CC1 + C (methane) = CC1CCN(C#N)CC1 + CN (methylamine)", "reaction_enthalpy_kj_per_mol": 18.4, "delta_g_kj_per_mol": 10.7}
{"reaction": "N#CN1CCC(CO)CC1 + ClCl (chlorine) = N#CN1CCC(Cl)(CO)CC1 + Cl (hydrogen chloride)", "reaction_enthalpy_kj_per_mol": -141.6, "delta_g_kj_per_mol": -136.1}
{"reaction": "N#CN1CCC(CO)CC1 + C (methane) = CC1CCN(C#N)CC1 + CO (methanol)", "reaction_enthalpy_kj_per_mol": 22.2, "delta_g_kj_per_mol": 14.6}
{"reaction": "N#CN1CCC(CO)CC1 + O (water) = NC(=O)N1CCC(CO)CC1", "reaction_enthalpy_kj_per_mol": -120.0, "delta_g_kj_per_mol": -70.7}
{"reaction": "N#CN1CCC(CO)CC1 = N#CN1CCC(C=O)CC1 + [H][H] (hydrogen)", "reaction_enthalpy_kj_per_mol": 75.6, "delta_g_kj_per_mol": 39.2}
{"reaction": "N#CN1CCC(F)CC1 + ClCl (chlorine) = N#CN1CCC(F)(Cl)CC1 + Cl (hydrogen chloride)", "reaction_enthalpy_kj_per_mol": -132.9, "delta_g_kj_per_mol": -129.7}
{"reaction": "N#CN1CCC(F)CC1 + O (water) = NC(=O)N1CCC(F)CC1", "reaction_enthalpy_kj_per_mol": -123.6, "delta_g_kj_per_mol": -74.9}
{"reaction": "N#CN1CCC(F)CC1 + ClCl (chlorine) = N#CN1CCC(F)CC1Cl + Cl (hydrogen chloride)", "reaction_enthalpy_kj_per_mol": -127.6, "delta_g_kj_per_mol": -125.5}
{"reaction": "N#CN1CCC(O)CC1 + ClCl (chlorine) = N#CN1CCC(O)CC1Cl + Cl (hydrogen chloride)", "reaction_enthalpy_kj_per_mol": -132.1, "delta_g_kj_per_mol": -129.9}
{"reaction": "N#CN1CCC(O)CC1 = N#CN1CC=CCC1 + O (water)", "reaction_enthalpy_kj_per_mol": 47.2, "delta_g_kj_per_mol": -1.4}
{"reaction": "N#CN1CCC(O)CC1 = N#CN1CCC(=O)CC1 + [H][H] (hydrogen)", "reaction_enthalpy_kj_per_mol": 68.1, "delta_g_kj_per_mol": 30.4}
{"reaction": "N#CN1CCC(O)CC1 + O (water) = NC(=O)N1CCC(O)CC1", "reaction_enthalpy_kj_per_mol": -122.0, "delta_g_kj_per_mol": -73.4}